# Conformers (calculated, isolated molecules, atoms numbered as in the SMILES, hydrogens last, ±0.004 eV)

## O=C(Cc1ccc2c(B(O)O)cccc2c1)c1cccs1

conformer	shape	ΔE (eV)
1	O1-C2-C3-C4 106°; C2-C3-C4-C5 -52°; C7-C8-B9-O10 33°; C8-B9-O10-H26 179°; C8-B9-O11-H27 7°	0.000
2	O1-C2-C3-C4 94°; C2-C3-C4-C5 -58°; C7-C8-B9-O10 -35°; C8-B9-O10-H26 -2°; C8-B9-O11-H27 175°	0.027
3	O1-C2-C3-C4 3°; C2-C3-C4-C5 -74°; C7-C8-B9-O10 -148°; C8-B9-O10-H26 6°; C8-B9-O11-H27 179°	0.055
4	O1-C2-C3-C4 -7°; C2-C3-C4-C5 -77°; C7-C8-B9-O10 -150°; C8-B9-O10-H26 6°; C8-B9-O11-H27 179°	0.058
5	O1-C2-C3-C4 101°; C2-C3-C4-C5 -54°; C7-C8-B9-O10 -178°; C8-B9-O10-H26 -180°; C8-B9-O11-H27 179°	0.133

## O=C(Cc1ccc2ccccc2c1)c1ccncn1

conformer	shape	ΔE (eV)
1	O1-C2-C3-C4 -97°; C2-C3-C4-C5 73°; O1-C2-C14-C15 9°	0.000
2	O1-C2-C3-C4 -99°; C2-C3-C4-C5 67°; O1-C2-C14-C15 12°	0.001
3	O1-C2-C3-C4 -99°; C2-C3-C4-C5 -106°; O1-C2-C14-C15 8°	0.012
4	O1-C2-C3-C4 -102°; C2-C3-C4-C5 -116°; O1-C2-C14-C15 7°	0.012
5	O1-C2-C3-C4 0°; C2-C3-C4-C5 -69°; O1-C2-C14-C15 -3°	0.052

## O=C(Cc1ccc2ccccc2n1)c1ccc(B(O)O)cc1

conformer	shape	ΔE (eV)
1	O1-C2-C3-C4 -102°; C2-C3-C4-C5 60°; O1-C2-C14-C15 174°; C16-C17-B18-O19 -4°; C17-B18-O19-H33 -1°	0.000
2	O1-C2-C3-C4 119°; C2-C3-C4-C5 154°; O1-C2-C14-C15 -8°; C16-C17-B18-O19 -6°; C17-B18-O19-H33 -1°	0.080
3	O1-C2-C3-C4 -102°; C2-C3-C4-C5 58°; O1-C2-C14-C15 -1°; C16-C17-B18-O19 1°; C17-B18-O19-H33 -180°	0.083
4	O1-C2-C3-C4 -104°; C2-C3-C4-C5 58°; O1-C2-C14-C15 177°; C16-C17-B18-O19 2°; C17-B18-O19-H33 -180°	0.084
5	O1-C2-C3-C4 -120°; C2-C3-C4-C5 -152°; O1-C2-C14-C15 8°; C16-C17-B18-O19 -6°; C17-B18-O19-H33 179°	0.092